**Electron affinities of radicals (calculated, isolated molecules, 298.15 K, ±0.02 eV)**

radical: anion; electron affinity (eV)
[CH2]C(=O)Oc1cccnc1C(=C)C: C=C(C)c1ncccc1OC([CH2-])=O; 2.333
C=CCc1cccnc1C([NH])=O: C=CCc1cccnc1C([NH-])=O; 3.004
C=C(C)c1cccnc1C([O])=O: C=C(C)c1cccnc1C(=O)[O-]; 3.647